**Conformers, computed (isolated molecules, atoms numbered as in the SMILES, hydrogens last, ±0.4 kJ/mol)**

CC(=O)C[C@](O)(C#N)CCCO:

| conformer | shape | relative energy (kJ/mol) |
| --- | --- | --- |
| 1 | C1-C2-C4-C5 161°; C2-C4-C5-O6 56°; C4-C5-O6-H18 -53°; C4-C5-C9-C10 166°; C5-C9-C10-C11 55°; hydrogen bond O6-H···O3 1.89 Å; hydrogen bond O12-H···O6 2.08 Å | 0.00 |
| 2 | C1-C2-C4-C5 160°; C2-C4-C5-O6 58°; C4-C5-O6-H18 -53°; C4-C5-C9-C10 180°; C5-C9-C10-C11 175°; hydrogen bond O6-H···O3 1.94 Å | 4.61 |
| 3 | C1-C2-C4-C5 161°; C2-C4-C5-O6 58°; C4-C5-O6-H18 -54°; C4-C5-C9-C10 180°; C5-C9-C10-C11 -180°; hydrogen bond O6-H···O3 1.94 Å | 10.24 |
| 4 | C1-C2-C4-C5 160°; C2-C4-C5-O6 58°; C4-C5-O6-H18 -53°; C4-C5-C9-C10 -180°; C5-C9-C10-C11 -177°; hydrogen bond O6-H···O3 1.94 Å | 10.39 |
| 5 | C1-C2-C4-C5 156°; C2-C4-C5-O6 59°; C4-C5-O6-H18 -51°; C4-C5-C9-C10 86°; C5-C9-C10-C11 -58°; hydrogen bond O6-H···O3 1.92 Å | 11.49 |

CC(=O)C[C@](O)(C#N)CCF:

| conformer | shape | relative energy (kJ/mol) |
| --- | --- | --- |
| 1 | C1-C2-C4-C5 157°; C2-C4-C5-O6 59°; C4-C5-O6-H17 -51°; C4-C5-C9-C10 -64°; C5-C9-C10-F11 75°; hydrogen bond O6-H···O3 1.92 Å | 0.00 |
| 2 | C1-C2-C4-C5 161°; C2-C4-C5-O6 58°; C4-C5-O6-H17 -53°; C4-C5-C9-C10 -179°; C5-C9-C10-F11 -178°; hydrogen bond O6-H···O3 1.94 Å | 3.44 |
| 3 | C1-C2-C4-C5 -155°; C2-C4-C5-O6 -49°; C4-C5-O6-H17 37°; C4-C5-C9-C10 -60°; C5-C9-C10-F11 73°; hydrogen bond O6-H···O3 1.82 Å | 6.06 |
| 4 | C1-C2-C4-C5 -169°; C2-C4-C5-O6 173°; C4-C5-O6-H17 167°; C4-C5-C9-C10 174°; C5-C9-C10-F11 60° | 9.04 |
| 5 | C1-C2-C4-C5 -162°; C2-C4-C5-O6 -58°; C4-C5-O6-H17 53°; C4-C5-C9-C10 179°; C5-C9-C10-F11 -180°; hydrogen bond O6-H···O3 1.94 Å | 11.31 |

CC(=O)C[C@](O)(C#N)CS:

| conformer | shape | relative energy (kJ/mol) |
| --- | --- | --- |
| 1 | C1-C2-C4-C5 161°; C2-C4-C5-O6 59°; C4-C5-O6-H16 -54°; C4-C5-C9-S10 60°; C5-C9-S10-H19 68°; hydrogen bond O6-H···O3 1.94 Å | 0.00 |
| 2 | C1-C2-C4-C5 -161°; C2-C4-C5-O6 -60°; C4-C5-O6-H16 54°; C4-C5-C9-S10 56°; C5-C9-S10-H19 65°; hydrogen bond O6-H···O3 1.97 Å | 3.94 |
| 3 | C1-C2-C4-C5 103°; C2-C4-C5-O6 -54°; C4-C5-O6-H16 167°; C4-C5-C9-S10 -172°; C5-C9-S10-H19 -68° | 4.78 |
| 4 | C1-C2-C4-C5 158°; C2-C4-C5-O6 58°; C4-C5-O6-H16 -53°; C4-C5-C9-S10 178°; C5-C9-S10-H19 58°; hydrogen bond O6-H···O3 1.92 Å | 5.55 |
| 5 | C1-C2-C4-C5 -171°; C2-C4-C5-O6 175°; C4-C5-O6-H16 170°; C4-C5-C9-S10 -171°; C5-C9-S10-H19 -71° | 6.84 |

CC(=O)C[C@](O)(C#N)Cc1ccc(C#N)cc1:

| conformer | shape | relative energy (kJ/mol) |
| --- | --- | --- |
| 1 | C1-C2-C4-C5 161°; C2-C4-C5-O6 59°; C4-C5-O6-H23 -54°; C4-C5-C9-C10 56°; C5-C9-C10-C11 -98°; hydrogen bond O6-H···O3 1.94 Å | 0.00 |
| 2 | C1-C2-C4-C5 160°; C2-C4-C5-O6 58°; C4-C5-O6-H23 -52°; C4-C5-C9-C10 -55°; C5-C9-C10-C11 106°; hydrogen bond O6-H···O3 1.92 Å | 0.15 |
| 3 | C1-C2-C4-C5 161°; C2-C4-C5-O6 58°; C4-C5-O6-H23 -54°; C4-C5-C9-C10 177°; C5-C9-C10-C11 -96°; hydrogen bond O6-H···O3 1.94 Å | 1.33 |
| 4 | C1-C2-C4-C5 -162°; C2-C4-C5-O6 -63°; C4-C5-O6-H23 57°; C4-C5-C9-C10 47°; C5-C9-C10-C11 77°; hydrogen bond O6-H···O3 2.02 Å | 3.18 |